Conformers (computed, isolated molecules, atoms numbered as in the SMILES, hydrogens last, machine-learned potential, ±0.1 kcal/mol):

OC[C@@H](CCl)Oc1ccccc1

conformer: shape | energy above the lowest (kcal/mol)
- 1: H13-O1-C2-C3 -59°; O1-C2-C3-C4 -60°; C2-C3-C4-Cl5 -77°; C2-C3-O6-C7 161°; C3-O6-C7-C8 0° | 0.00
- 2: H13-O1-C2-C3 -67°; O1-C2-C3-C4 97°; C2-C3-C4-Cl5 -57°; C2-C3-O6-C7 79°; C3-O6-C7-C8 176° | 1.94
- 3: H13-O1-C2-C3 60°; O1-C2-C3-C4 -178°; C2-C3-C4-Cl5 -175°; C2-C3-O6-C7 123°; C3-O6-C7-C8 141° | 1.95
- 4: H13-O1-C2-C3 -170°; O1-C2-C3-C4 60°; C2-C3-C4-Cl5 60°; C2-C3-O6-C7 163°; C3-O6-C7-C8 -9° | 2.39
- 5: H13-O1-C2-C3 179°; O1-C2-C3-C4 70°; C2-C3-C4-Cl5 -171°; C2-C3-O6-C7 85°; C3-O6-C7-C8 -5° | 2.53

N#C/C=C\C=C=O

- 1: C3-C4-C5-C6 -180° | 0.00
- 2: C3-C4-C5-C6 0° | 1.91